Vibrations, calculated (isolated molecules, harmonic)

O=C[C@@H]1CC[C@@H]2CCC[C@H](C(=O)Nc3cccs3)[C@@]2(F)NC1, C16H21FN2O2S

Harmonic vibrations (cm^-1): 22, 28, 44, 62, 78, 98, 101, 114, 155, 169, 182, 202, 235, 278, 301, 311, 314, 324, 331, 337, 366, 376, 402, 461, 482, 488, 502, 547, 568, 572, 589, 616, 640, 681, 688, 696, 718, 722, 744, 771, 781, 794, 809, 844, 866, 880, 896, 900, 907, 910, 930, 962, 982, 985, 1013, 1020, 1056, 1068, 1079, 1098, 1104, 1118, 1124, 1138, 1144, 1172, 1184, 1203, 1226, 1247, 1256, 1262, 1264, 1290, 1290, 1310, 1321, 1327, 1335, 1364, 1375, 1378, 1383, 1386, 1390, 1391, 1404, 1405, 1413, 1432, 1483, 1488, 1489, 1493, 1500, 1505, 1506, 1537, 1544, 1611, 1728, 1784, 2916, 2996, 3006, 3015, 3022, 3030, 3040, 3045, 3048, 3056, 3083, 3083, 3089, 3094, 3099, 3104, 3208, 3224, 3253, 3561, 3588
Zero-point energy: 938.9 kJ/mol
Entropy at 298.15 K (vibrations below 60 cm^-1 counted as 60): 606.5 J/(mol K)
Rotational constants (GHz): 0.441, 0.159, 0.135

O=C[C@@H]1CC[C@@H]2NC[C@H]2C1, C8H13NO

Harmonic vibrations (cm^-1): 76, 122, 162, 247, 289, 325, 360, 376, 446, 529, 548, 634, 711, 756, 798, 833, 874, 916, 948, 960, 969, 992, 999, 1040, 1059, 1083, 1136, 1141, 1154, 1181, 1188, 1206, 1230, 1265, 1285, 1298, 1322, 1332, 1348, 1368, 1377, 1378, 1420, 1426, 1442, 1482, 1502, 1509, 1519, 1778, 2896, 2933, 3004, 3010, 3032, 3035, 3039, 3051, 3083, 3100, 3108, 3111, 3516
Zero-point energy: 533.9 kJ/mol
Entropy at 298.15 K (vibrations below 60 cm^-1 counted as 60): 382.0 J/(mol K)
Rotational constants (GHz): 2.391, 1.020, 0.915